Reaction enthalpies from bond strengths, calculated (gas phase, 298.15 K, bond dissociation enthalpies in kJ/mol, from a machine-learned potential, ±2 kJ/mol):

CC(C)c1c[nH]c2cc([N+](=O)[O-])ccc12 + chloromethane (CCl) -> ethane (CC) + CC(Cl)c1c[nH]c2cc([N+](=O)[O-])ccc12; broken C-C in CC(C)c1c[nH]c2cc([N+](=O)[O-])ccc12 321.8, C-Cl in chloromethane (CCl) 349.7; formed C-C in ethane (CC) 376.5, C-Cl in CC(Cl)c1c[nH]c2cc([N+](=O)[O-])ccc12 303.3; ΔH 671.5 - 679.8 = -8.3 kJ/mol

NCc1csc(CN)n1 + hydrogen ([H][H]) -> methylamine (CN) + NCc1nccs1; broken C-C in NCc1csc(CN)n1 413.7, H-H in hydrogen ([H][H]) 435.4; formed C-H in methylamine (CN) 387.8, C-H in NCc1nccs1 477.7; ΔH 849.1 - 865.5 = -16.4 kJ/mol